## Electron affinities of radicals (computed, gas phase, 298.15 K, from a machine-learned potential, ±2 kJ/mol)

| radical | anion | electron affinity (kJ/mol) |
| --- | --- | --- |
| C#Cc1cccc(C(=O)[CH]C=C)c1 | C#Cc1cccc(C(=O)[CH-]C=C)c1 | 209.4 |
| [C]#Cc1cccc(C(=O)CC=C)c1 | [C-]#Cc1cccc(C(=O)CC=C)c1 | 335.3 |